# Conformers of C[Si@](CO)(CC(=O)O)[C@]1(CCO)[C@H]2NCCC[C@H]21, calculated (gas phase, atoms numbered as in the SMILES, hydrogens last, ±0.1 kcal/mol)

conformer: shape | relative energy (kcal/mol)
- 1: C1-Si2-C3-O4 -90°; Si2-C3-O4-H24 174°; C1-Si2-C5-C6 -179°; Si2-C5-C6-O7 109°; C5-C6-O8-H27 2°; hydrogen bond O8-H···O4 1.77 Å | 0.00
- 2: C1-Si2-C3-O4 -88°; Si2-C3-O4-H24 172°; C1-Si2-C5-C6 -177°; Si2-C5-C6-O7 97°; C5-C6-O8-H27 4°; hydrogen bond O8-H···O4 1.88 Å; hydrogen bond O12-H···O7 1.93 Å | 0.44
- 3: C1-Si2-C3-O4 168°; Si2-C3-O4-H24 -74°; C1-Si2-C5-C6 -31°; Si2-C5-C6-O7 -85°; C5-C6-O8-H27 4°; hydrogen bond O4-H···O12 1.89 Å; hydrogen bond O12-H···N14 1.89 Å | 0.88
- 4: C1-Si2-C3-O4 45°; Si2-C3-O4-H24 33°; C1-Si2-C5-C6 48°; Si2-C5-C6-O7 83°; C5-C6-O8-H27 177°; hydrogen bond O4-H···O12 1.90 Å | 1.27
- 5: C1-Si2-C3-O4 -161°; Si2-C3-O4-H24 75°; C1-Si2-C5-C6 62°; Si2-C5-C6-O7 -90°; C5-C6-O8-H27 -178° | 3.14